Computed positions (Å) and forces (eV/Å, ±0.009), a distorted molecule. Atoms in the order of the SMILES, hydrogens last

## NCc1cccnc1B(O)O

Energy above the relaxed shape: 5.635 eV

atom  x (Å)   y (Å)   z (Å)   Fx (eV/Å)  Fy (eV/Å)  Fz (eV/Å)
N1    -2.543  -1.014  0.329   2.692      3.114      0.366
C2    -1.225  -0.743  1.265   -0.107     0.532      -2.824
C3    -0.129  0.339   0.632   -4.645     -3.861     3.592
C4    -0.115  1.582   1.259   2.042      -0.269     -2.860
C5    0.825   2.378   0.638   -3.992     6.892      9.770
C6    1.586   1.938   -0.249  6.940      6.585      -4.174
N7    1.464   0.964   -0.908  -1.410     -13.954    -4.939
C8    0.645   -0.103  -0.369  1.010      1.641      -2.609
B9    0.584   -1.563  -1.196  0.797      6.378      3.621
O10   -0.197  -2.505  -0.820  -2.212     -5.392     -1.876
O11   1.388   -1.594  -2.167  7.071      2.490      -4.901
H12   -2.063  -1.419  -0.549  -1.294     1.323      1.547
H13   -2.839  0.063   0.172   0.681      -3.330     -0.313
H14   -1.523  -0.357  2.217   -0.489     0.079      0.468
H15   -0.787  -1.731  1.357   0.162      0.127      0.180
H16   -0.683  1.838   2.088   -1.051     0.439      1.144
H17   1.127   3.441   1.071   -1.040     -2.209     -0.820
H18   2.344   2.521   -0.797  -0.085     1.177      1.247
H19   -0.106  -3.229  -1.574  -0.456     1.781      2.509
H20   2.259   -0.693  -2.248  -4.611     -3.543     0.869

Bond to hydrogen, length, relaxed length, force on H away from its neighbour:
N1–H12 1.079 1.011 -2.330
N1–H13 1.128 1.012 -3.315
C2–H14 1.070 1.090 0.581
C2–H15 1.085 1.088 -0.035
C4–H16 1.037 1.082 1.599
C5–H17 1.187 1.080 -2.542
C6–H18 1.102 1.081 -0.056
O10–H19 1.049 0.960 -3.071
O11–H20 1.256 0.968 -5.796